Reaction enthalpies from bond strengths (calculated, isolated molecules, 298.15 K, bond dissociation enthalpies in kJ/mol, from a machine-learned potential, ±2 kJ/mol)

N#CCC=CC[N+](=O)[O-] + hydrogen, [H][H] → CC=CCC#N + O=[NH+][O-]
Broken: C-N in N#CCC=CC[N+](=O)[O-] 189.3, H-H in hydrogen, [H][H] 435.4
Formed: C-H in CC=CCC#N 368.3, N-H in O=[NH+][O-] 294.5
ΔH = 624.7 - 662.8 = -38.1 kJ/mol

NC(=O)CC=CCBr + hydrogen, [H][H] → ammonia, N + O=CCC=CCBr
Broken: N-C in NC(=O)CC=CCBr 417.3, H-H in hydrogen, [H][H] 435.4
Formed: N-H in ammonia, N 448.6, C-H in O=CCC=CCBr 373.7
ΔH = 852.7 - 822.3 = 30.4 kJ/mol

NCC=CCON=O + hydrogen fluoride, F → NCC=CCF + O=NO
Broken: C-O in NCC=CCON=O 187.6, F-H in hydrogen fluoride, F 570.3
Formed: C-F in NCC=CCF 407.9, O-H in O=NO 330.3
ΔH = 757.9 - 738.2 = 19.7 kJ/mol

NCC=CCO[N+](=O)[O-] + hydrogen, [H][H] → NCC=CCO + O=[NH+][O-]
Broken: O-N in NCC=CCO[N+](=O)[O-] 175.7, H-H in hydrogen, [H][H] 435.4
Formed: O-H in NCC=CCO 441.7, N-H in O=[NH+][O-] 294.5
ΔH = 611.1 - 736.2 = -125.1 kJ/mol

NCCC=CCC=O + ammonia, N → NCN + CC=CCC=O
Broken: C-C in NCCC=CCC=O 288.9, N-H in ammonia, N 448.6
Formed: C-N in NCN 342.5, C-H in CC=CCC=O 365.7
ΔH = 737.5 - 708.2 = 29.3 kJ/mol